Bracelet cut from silicon carbide, C26H90Si25, heated, 1.5 ps at each temperature, computed

| temperature (K) | bonds left from before heating | pieces | outcome |
| --- | --- | --- | --- |
| 300 | 100% | 1 | holds its shape |
| 700 | 100% | 1 | bends but holds |
| 1100 | 100% | 1 | holds its shape |
| 1600 | 100% | 1 | bends but holds |
| 2200 | 100% | 1 | holds its shape |


Bracelet cut from silicon carbide, C30H84Si30, heated, 1.5 ps at each temperature

{"temperature (K)": "300", "bonds left from before heating": "100%", "pieces": "1", "outcome": "holds its shape"}
{"temperature (K)": "700", "bonds left from before heating": "100%", "pieces": "1", "outcome": "holds its shape"}
{"temperature (K)": "1100", "bonds left from before heating": "100%", "pieces": "1", "outcome": "holds its shape"}
{"temperature (K)": "1600", "bonds left from before heating": "100%", "pieces": "1", "outcome": "holds its shape"}
{"temperature (K)": "2200", "bonds left from before heating": "100%", "pieces": "1", "outcome": "holds its shape"}


House cut from lithium fluoride, Li20F20, heated, 1.5 ps at each temperature

temperature (K): 300, 700, 1100, 1600, 2200
bonds left from before heating: 86%, 82%, 74%, 41%, 28%
pieces: 1, 1, 1, 1, 1
outcome: bends but holds, rearranges, rearranges, loses its order, loses its order


Tree cut from magnesium oxide, Mg12O12

Root-mean-square spreads of the atoms along three axes (Å): as cut 2.1 × 1.9 × 1.9, relaxed 2.2 × 1.6 × 1.0

Energy released: 35.0 eV, ±2%